**Calculated conformers (gas phase, atoms numbered as in the SMILES, hydrogens last, ±0.004 eV)**

O=C[C@H]1CC[C@@H]2NCC[C@]2(C(=O)OCNS(=O)(=O)c2cc[nH]n2)C1:

{"conformer": "1", "shape": "O1-C2-C3-C4 10°; C9-C10-C11-O12 -104°; C10-C11-O13-C14 -170°; C11-O13-C14-N15 -160°; O13-C14-N15-S16 106°; C2 on C3 axial; N7 on C6 axial; C9 on C10 equatorial; C11 on C10 axial; hydrogen bond N22-H···O1 1.94 Å", "energy_above_the_lowest_ev": 0.000}
{"conformer": "2", "shape": "O1-C2-C3-C4 -131°; C9-C10-C11-O12 54°; C10-C11-O13-C14 171°; C11-O13-C14-N15 178°; O13-C14-N15-S16 77°; hydrogen bond N22-H···O1 1.91 Å", "energy_above_the_lowest_ev": 0.050}
{"conformer": "3", "shape": "O1-C2-C3-C4 3°; C9-C10-C11-O12 -123°; C10-C11-O13-C14 170°; C11-O13-C14-N15 -67°; O13-C14-N15-S16 -78°; C2 on C3 axial; N7 on C6 axial; C9 on C10 equatorial; C11 on C10 axial", "energy_above_the_lowest_ev": 0.133}
{"conformer": "4", "shape": "O1-C2-C3-C4 -3°; C9-C10-C11-O12 108°; C10-C11-O13-C14 178°; C11-O13-C14-N15 -67°; O13-C14-N15-S16 -119°; C2 on C3 equatorial; N7 on C6 equatorial; C9 on C10 axial; C11 on C10 equatorial", "energy_above_the_lowest_ev": 0.153}
{"conformer": "5", "shape": "O1-C2-C3-C4 -4°; C9-C10-C11-O12 78°; C10-C11-O13-C14 -179°; C11-O13-C14-N15 -69°; O13-C14-N15-S16 -121°; C2 on C3 axial; N7 on C6 axial; C9 on C10 equatorial; C11 on C10 axial", "energy_above_the_lowest_ev": 0.157}

O/C(=C/C(F)F)C[C@H]1CO1:

{"conformer": "1", "shape": "H11-O1-C2-C3 -160°; C2-C3-C4-F5 -114°; O1-C2-C7-C8 -58°; C2-C7-C8-C9 -21°; hydrogen bond O1-H···O10 1.88 Å", "energy_above_the_lowest_ev": 0.000}
{"conformer": "2", "shape": "H11-O1-C2-C3 168°; C2-C3-C4-F5 59°; O1-C2-C7-C8 59°; C2-C7-C8-C9 -134°; hydrogen bond O1-H···O10 1.97 Å", "energy_above_the_lowest_ev": 0.016}
{"conformer": "3", "shape": "H11-O1-C2-C3 -3°; C2-C3-C4-F5 105°; O1-C2-C7-C8 -85°; C2-C7-C8-C9 -148°", "energy_above_the_lowest_ev": 0.074}
{"conformer": "4", "shape": "H11-O1-C2-C3 -163°; C2-C3-C4-F5 138°; O1-C2-C7-C8 -54°; C2-C7-C8-C9 -22°; hydrogen bond O1-H···O10 1.86 Å", "energy_above_the_lowest_ev": 0.074}
{"conformer": "5", "shape": "H11-O1-C2-C3 170°; C2-C3-C4-F5 -140°; O1-C2-C7-C8 56°; C2-C7-C8-C9 -135°; hydrogen bond O1-H···O10 1.94 Å", "energy_above_the_lowest_ev": 0.088}

O/C(=C\C(F)F)C[C@H]1CO1:

{"conformer": "1", "shape": "H11-O1-C2-C3 -159°; C2-C3-C4-F5 -124°; O1-C2-C7-C8 -57°; C2-C7-C8-C9 -23°; hydrogen bond O1-H···O10 1.87 Å", "energy_above_the_lowest_ev": 0.000}
{"conformer": "2", "shape": "H11-O1-C2-C3 167°; C2-C3-C4-F5 -124°; O1-C2-C7-C8 58°; C2-C7-C8-C9 -134°; hydrogen bond O1-H···O10 1.96 Å", "energy_above_the_lowest_ev": 0.027}
{"conformer": "3", "shape": "H11-O1-C2-C3 2°; C2-C3-C4-F5 107°; O1-C2-C7-C8 -167°; C2-C7-C8-C9 -146°", "energy_above_the_lowest_ev": 0.100}
{"conformer": "4", "shape": "H11-O1-C2-C3 0°; C2-C3-C4-F5 0°; O1-C2-C7-C8 -69°; C2-C7-C8-C9 -147°", "energy_above_the_lowest_ev": 0.104}
{"conformer": "5", "shape": "H11-O1-C2-C3 0°; C2-C3-C4-F5 -115°; O1-C2-C7-C8 62°; C2-C7-C8-C9 93°", "energy_above_the_lowest_ev": 0.115}

O=S(=O)(Nc1cc[nH]n1)C1CCCC1:

{"conformer": "1", "shape": "O1-S2-N4-C5 -173°; S2-N4-C5-C6 -53°; O1-S2-C10-C11 55°", "energy_above_the_lowest_ev": 0.000}
{"conformer": "2", "shape": "O1-S2-N4-C5 -41°; S2-N4-C5-C6 45°; O1-S2-C10-C11 176°", "energy_above_the_lowest_ev": 0.043}
{"conformer": "3", "shape": "O1-S2-N4-C5 -171°; S2-N4-C5-C6 46°; O1-S2-C10-C11 -59°", "energy_above_the_lowest_ev": 0.043}

CN(C)/C=N\O:

{"conformer": "1", "shape": "C1-N2-C4-N5 28°; C4-N5-O6-H14 179°", "energy_above_the_lowest_ev": 0.000}
{"conformer": "2", "shape": "C1-N2-C4-N5 -82°; C4-N5-O6-H14 -13°", "energy_above_the_lowest_ev": 0.138}

CC(C)(C)/C=C\c1ccc(N)cc1:

{"conformer": "1", "shape": "C1-C2-C5-C6 -99°; C5-C6-C7-C8 66°; C9-C10-N11-H27 155°", "energy_above_the_lowest_ev": 0.000}
{"conformer": "2", "shape": "C1-C2-C5-C6 -136°; C5-C6-C7-C8 -74°; C9-C10-N11-H27 -156°", "energy_above_the_lowest_ev": 0.004}
{"conformer": "3", "shape": "C1-C2-C5-C6 -110°; C5-C6-C7-C8 -103°; C9-C10-N11-H27 -27°", "energy_above_the_lowest_ev": 0.007}
{"conformer": "4", "shape": "C1-C2-C5-C6 8°; C5-C6-C7-C8 -102°; C9-C10-N11-H27 27°", "energy_above_the_lowest_ev": 0.008}